Reaction enthalpies from bond strengths (computed, gas phase, 298.15 K, bond dissociation enthalpies in kcal/mol, ±0.6 kcal/mol)

CC([SiH3])C(=O)O + hydrogen fluoride (F) → CC(F)[SiH3] + formic acid (O=CO); broken C-C in CC([SiH3])C(=O)O 89.7, F-H in hydrogen fluoride (F) 136.3; formed C-F in CC(F)[SiH3] 105.9, C-H in formic acid (O=CO) 98.4; ΔH 226.0 - 204.3 = 21.7 kcal/mol

CS(=O)(=O)CCc1cccc(CN)c1 + hydrogen chloride (Cl) → NCc1cccc(CCl)c1 + dimethyl sulfone (CS(C)(=O)=O); broken C-C in CS(=O)(=O)CCc1cccc(CN)c1 81.7, Cl-H in hydrogen chloride (Cl) 103.0; formed C-Cl in NCc1cccc(CCl)c1 71.7, C-H in dimethyl sulfone (CS(C)(=O)=O) 104.6; ΔH 184.7 - 176.3 = 8.4 kcal/mol

C=Cc1ccc2ccccc2c1 + hydrogen chloride (Cl) → C=Cc1cc2ccccc2cc1Cl + hydrogen ([H][H]); broken C-H in C=Cc1ccc2ccccc2c1 112.2, Cl-H in hydrogen chloride (Cl) 103.0; formed C-Cl in C=Cc1cc2ccccc2cc1Cl 95.0, H-H in hydrogen ([H][H]) 104.1; ΔH 215.2 - 199.1 = 16.1 kcal/mol

N#Cc1ccc(C=CC(=O)O)cc1 + hydrogen bromide (Br) → O=C(O)C=CBr + benzonitrile (N#Cc1ccccc1); broken C-C in N#Cc1ccc(C=CC(=O)O)cc1 118.5, Br-H in hydrogen bromide (Br) 87.2; formed C-Br in O=C(O)C=CBr 80.6, C-H in benzonitrile (N#Cc1ccccc1) 113.2; ΔH 205.7 - 193.8 = 11.9 kcal/mol

C#Cc1cc(N)[nH]n1 + ammonia (N) → Nc1cc(N)[nH]n1 + acetylene (C#C); broken C-C in C#Cc1cc(N)[nH]n1 142.9, N-H in ammonia (N) 107.2; formed C-N in Nc1cc(N)[nH]n1 108.5, C-H in acetylene (C#C) 133.2; ΔH 250.1 - 241.7 = 8.4 kcal/mol

C#Cc1coc(S(C)(=O)=O)n1 + hydrogen fluoride (F) → fluoroacetylene (C#CF) + CS(=O)(=O)c1ncco1; broken C-C in C#Cc1coc(S(C)(=O)=O)n1 145.2, F-H in hydrogen fluoride (F) 136.3; formed C-F in fluoroacetylene (C#CF) 129.6, C-H in CS(=O)(=O)c1ncco1 119.9; ΔH 281.5 - 249.5 = 32.0 kcal/mol